Enthalpies of isomers (calculated, gas phase, 298.15 K):

C13H24N2O5 (±0.3 kcal/mol)

isomer: ΔH relative to the lowest isomer listed (kcal/mol)
CO[C@H]1CC[C@H](O[C@H](/C(=N\O)N(C)C)[C@@H]2CCOC2)O1: 0.0
CO[C@H]1CC[C@H](O[C@H](/C(=N\O)N(C)C)[C@H]2CCOC2)O1: 1.1
CO[C@H]1CC[C@H](O[C@H](/C(=N/O)N(C)C)[C@H]2CCOC2)O1: 3.2
CO[C@H]1CC[C@H](O[C@H](/C(=N/O)N(C)C)[C@@H]2CCOC2)O1: 3.5

C10H18N2O3 (±0.7 kcal/mol)

COC(=O)N1CCC[C@H]2CC[C@@H](N)O[C@H]21: 0.0
O=C(N[C@H]1CCOCO1)[C@H]1CCCCN1: 22.1
NC(=O)/C(=N/O)[C@H]1CCC[C@@H](CCO)C1: 34.3
C=C[C@H]1CCC[C@](CO)(C(=O)O)[C@H]1NN: 34.9
CC[C@H]1CC[C@H]2N[C@H]([N+](=O)[O-])OC[C@@H]2C1: 78.1
CCO[C@]12CCC[C@H]1[C@H]([N+](=O)[O-])CN2C: 84.0

C10H16N2O5S2 (±0.3 kcal/mol)

C[C@]1(S)C[C@](C(=O)S)(C(=O)[N+](=O)[O-])C[C@@H]1[C@H](N)CO: 0.0
C[C@]1(S)C[C@](C(=O)S)(C(=O)[N+](=O)[O-])C[C@@H]1[C@@H](N)CO: 0.2
C[C@]1(S)C[C@@](C(=O)S)(C(=O)[N+](=O)[O-])C[C@H]1[C@H](N)CO: 0.9
C[C@]1(S)C[C@](C(=O)S)(C(=O)[N+](=O)[O-])C[C@H]1[C@@H](N)CO: 1.2

C7H16BNO5 (±0.2 kcal/mol)

COC[C@H](N)[C@]1(B(O)OCO)C[C@@H]1O: 0.0
COC[C@H](N)[C@@]1(B(O)OCO)C[C@H]1O: 0.9
COC[C@H](N)[C@]1(B(O)OCO)C[C@H]1O: 1.9
COC[C@H](N)[C@@]1(B(O)OCO)C[C@@H]1O: 2.7